Calculated dissociation curves (isolated molecules, molecules kept rigid in the shapes that they have in contact, zero with the same shapes far apart, from a machine-learned potential, ±0.4 kJ/mol)

**C=C/C=N/CCl and acetylene, C#C, N···H**

| distance (Å) | interaction energy (kJ/mol) |
| --- | --- |
| 1.90 | -7.7 |
| 2.10 | -14.5 |
| 2.30 | -16.0 |
| 2.50 | -15.2 |
| 2.70 | -13.3 |
| 3.00 | -10.3 |
| 3.30 | -7.8 |
| 3.80 | -4.8 |
| 4.30 | -3.1 |
| 5.30 | -1.4 |
| 6.30 | -0.7 |
| 8.30 | -0.3 |

**C#CC#CC and aniline, Nc1ccccc1, C···C**

| distance (Å) | interaction energy (kJ/mol) |
| --- | --- |
| 2.99 | -10.9 |
| 3.19 | -17.8 |
| 3.39 | -19.5 |
| 3.59 | -18.6 |
| 3.79 | -16.6 |
| 4.09 | -13.2 |
| 4.39 | -10.2 |
| 4.89 | -6.5 |
| 5.39 | -4.2 |
| 6.39 | -1.9 |
| 7.39 | -1.1 |
| 9.39 | -0.4 |

**C/N=N/CCF and dimethyl ether, COC, C···O**

| distance (Å) | interaction energy (kJ/mol) |
| --- | --- |
| 2.94 | -8.9 |
| 3.14 | -15.5 |
| 3.34 | -17.0 |
| 3.54 | -16.2 |
| 3.74 | -14.5 |
| 4.04 | -11.7 |
| 4.34 | -9.1 |
| 4.84 | -5.9 |
| 5.34 | -3.7 |
| 6.34 | -1.6 |
| 7.34 | -0.7 |
| 9.34 | -0.2 |